**Computed geometry (gas phase, Å, at the energy minimum)**

42
C13H19BN2O5S2
H 2.068 3.878 -0.337
C -0.624 0.424 3.744
C 0.858 0.863 -0.135
C -2.110 -2.191 -1.449
C 1.492 -0.376 -0.786
C 1.250 3.164 -0.335
H 3.584 -0.545 -2.942
H 2.822 -0.662 2.241
S 0.411 -1.842 -0.668
C 0.317 0.641 1.256
H -1.755 -2.411 -2.459
C -1.825 -0.598 0.480
H 3.669 -2.129 1.714
H 0.567 3.402 0.485
O -3.746 0.849 1.393
C 1.602 -0.114 -2.307
H 2.325 -0.813 -4.167
O -3.484 -1.868 -1.437
H -2.264 -1.468 0.980
C 2.835 -1.462 1.508
O -3.325 0.944 -0.915
C -0.892 -0.015 1.513
S 3.132 -0.842 -0.162
C -1.235 -1.087 -0.846
H -3.386 0.479 2.209
H -2.014 -3.100 -0.852
H -3.594 -1.007 -1.850
H 1.919 1.687 2.211
H 0.031 1.154 -0.787
N -1.363 -0.099 2.769
H -1.149 -0.283 -1.578
H 0.711 3.218 -1.283
H -1.019 0.335 4.747
O 0.864 0.698 -2.819
H 2.562 -1.969 -2.819
C 2.575 -0.923 -3.116
H -4.044 1.579 -0.868
N 0.543 1.047 3.613
O 1.830 1.880 -0.168
C 0.986 1.159 2.358
H 1.908 -2.028 1.547
B -3.035 0.431 0.319
SMILES: CO[C@@H]1c2cncnc2[C@@H](B(O)O)[C@H](CO)S[C@@]1(SC)C(C)=O

32
C9H16N4O2S
O -1.954 -0.960 1.048
C -0.222 -0.328 -0.530
H -1.800 -4.639 0.008
N 1.529 2.495 -1.535
N 3.413 3.480 1.422
C 3.110 2.799 0.195
H 2.767 3.223 2.155
H 0.006 -1.570 1.173
O 0.287 0.745 -2.400
H 3.890 2.993 -0.538
C -1.770 0.090 1.977
C 0.782 1.369 -1.304
C -0.361 -0.350 -1.871
N 0.524 0.810 -0.170
H 3.073 1.725 0.390
H -2.665 -3.367 0.885
H -1.026 -0.184 2.730
H -2.729 0.251 2.460
H -2.838 -1.789 -1.235
H -2.312 -3.297 -2.005
N 1.844 3.273 -0.397
C -1.971 -2.364 -1.558
H 1.206 3.052 -2.310
C -1.687 -3.695 0.540
H -1.446 1.009 1.487
H 3.363 4.482 1.297
C -0.751 -1.359 0.407
H 1.109 3.120 0.291
C -1.055 -2.646 -0.366
H -1.064 -3.870 1.416
S -1.150 -1.478 -2.916
H -0.102 -3.023 -0.747
SMILES: CO[C@@H]1c2nc(NNCN)oc2SC[C@@H]1C